Geometry (calculated, isolated molecules, Å, at the energy minimum):

11
C5H3FN2
N 0.422 0.346 -1.180
N -0.687 0.399 -1.921
C 1.218 -0.126 1.086
C 0.199 -0.007 0.116
F -1.852 -0.542 1.264
C -1.677 0.071 -1.091
H 1.309 0.562 -1.596
H -2.695 0.034 -1.432
C -1.168 -0.189 0.185
H 2.845 -0.319 2.653
C 2.086 -0.228 1.916

Structure: C#Cc1[nH]ncc1F